Calculated geometry and vibrations (gas phase, Å, at the energy minimum)

**CC(C)[C@@]12CCNC[C@]1(NC(=O)C1CCC1)CC[C@@H](F)CC2, C18H31FN2O**

Harmonic vibrations (cm^-1): 14, 32, 48, 66, 106, 116, 129, 165, 169, 189, 194, 215, 223, 248, 272, 284, 292, 311, 312, 320, 324, 340, 363, 395, 405, 430, 454, 467, 479, 501, 518, 548, 562, 580, 592, 620, 648, 652, 728, 748, 764, 783, 805, 817, 851, 872, 891, 902, 910, 916, 923, 934, 940, 941, 956, 967, 971, 980, 996, 1010, 1033, 1051, 1055, 1068, 1080, 1083, 1094, 1106, 1118, 1140, 1141, 1156, 1170, 1178, 1187, 1192, 1210, 1213, 1231, 1245, 1249, 1251, 1257, 1260, 1262, 1273, 1283, 1289, 1291, 1310, 1328, 1336, 1349, 1353, 1374, 1382, 1383, 1386, 1402, 1406, 1406, 1416, 1418, 1424, 1426, 1475, 1480, 1482, 1483, 1489, 1490, 1498, 1502, 1505, 1511, 1515, 1518, 1520, 1524, 1532, 1541, 1730, 2972, 3004, 3030, 3033, 3037, 3040, 3054, 3054, 3058, 3060, 3065, 3067, 3068, 3071, 3072, 3076, 3081, 3095, 3096, 3099, 3105, 3106, 3110, 3118, 3131, 3131, 3140, 3142, 3164, 3539, 3567
Zero-point energy: 301.1 kcal/mol
Entropy at 298.15 K (vibrations below 60 cm^-1 counted as 60): 613.0 J/(mol K)
Rotational constants (GHz): 0.426, 0.190, 0.181

53
CC(C)[C@@]12CCNC[C@]1(NC(=O)C1CCC1)CC[C@@H](F)CC2 C18H31FN2O
C -1.38 1.45 -2.75
C -0.82 1.09 -1.36
C -0.27 2.40 -0.79
C 0.20 -0.12 -1.38
C 1.62 0.42 -1.66
C 2.72 -0.62 -1.53
N 2.65 -1.20 -0.19
C 1.38 -1.91 -0.02
C 0.22 -0.89 -0.01
N 0.58 0.01 1.09
C -0.24 0.73 1.90
O -1.45 0.78 1.79
C 0.48 1.50 2.98
C -0.00 2.95 3.23
C 0.14 2.69 4.75
C 0.07 1.18 4.44
C -1.08 -1.63 0.35
C -1.31 -3.02 -0.25
C -1.42 -3.12 -1.77
F -2.57 -3.86 -2.07
C -1.51 -1.80 -2.50
C -0.16 -1.08 -2.54
H -0.57 1.70 -3.44
H -1.98 0.66 -3.19
H -2.01 2.33 -2.65
H -1.66 0.79 -0.73
H 0.28 2.29 0.14
H -1.10 3.07 -0.60
H 0.39 2.89 -1.51
H 1.85 1.22 -0.96
H 1.64 0.85 -2.67
H 3.69 -0.13 -1.64
H 2.65 -1.38 -2.31
H 3.42 -1.84 -0.04
H 1.39 -2.42 0.94
H 1.22 -2.65 -0.81
H 1.57 0.09 1.23
H 1.56 1.46 2.86
H 0.58 3.76 2.79
H -1.05 3.03 2.94
H 1.13 2.97 5.11
H -0.61 3.11 5.41
H -0.96 0.83 4.46
H 0.71 0.50 5.00
H -1.08 -1.75 1.43
H -1.94 -0.99 0.14
H -2.26 -3.37 0.14
H -0.56 -3.72 0.12
H -0.59 -3.70 -2.18
H -2.29 -1.19 -2.05
H -1.82 -2.03 -3.52
H 0.62 -1.84 -2.63
H -0.10 -0.50 -3.46

**CC(=O)O[C@@H]1C=CCC[C@@H]1[S@@](C)=O, C9H14O3S**

Harmonic vibrations (cm^-1): 35, 52, 65, 82, 103, 123, 157, 193, 206, 240, 259, 289, 312, 359, 389, 432, 483, 503, 596, 610, 648, 696, 714, 751, 803, 870, 907, 923, 943, 953, 978, 997, 1008, 1014, 1043, 1071, 1073, 1084, 1106, 1126, 1170, 1205, 1251, 1274, 1277, 1321, 1332, 1370, 1376, 1384, 1389, 1412, 1425, 1454, 1474, 1480, 1483, 1488, 1501, 1699, 1804, 3020, 3040, 3044, 3054, 3066, 3073, 3102, 3113, 3142, 3150, 3159, 3165, 3182, 3199
Zero-point energy: 139.1 kcal/mol
Entropy at 298.15 K (vibrations below 60 cm^-1 counted as 60): 496.3 J/(mol K)
Rotational constants (GHz): 0.840, 0.642, 0.425

27
CC(=O)O[C@@H]1C=CCC[C@@H]1[S@@](C)=O C9H14O3S
C 3.61 0.35 1.05
C 2.35 1.12 0.81
O 2.22 2.31 0.90
O 1.34 0.29 0.50
C 0.08 0.93 0.16
C -0.65 1.34 1.40
C -1.68 0.65 1.90
C -2.20 -0.62 1.29
C -1.22 -1.20 0.27
C -0.72 -0.09 -0.64
S 0.34 -0.70 -1.99
C -1.00 -1.27 -3.04
O 0.89 0.50 -2.66
H 4.43 1.05 1.19
H 3.81 -0.30 0.21
H 3.50 -0.27 1.94
H 0.31 1.79 -0.46
H -0.30 2.24 1.89
H -2.18 1.01 2.79
H -2.39 -1.35 2.07
H -3.16 -0.42 0.81
H -1.71 -1.99 -0.31
H -0.37 -1.65 0.78
H -1.55 0.44 -1.11
H -0.55 -1.66 -3.95
H -1.64 -0.43 -3.27
H -1.56 -2.07 -2.54